## Calculated geometry (isolated molecules, Å, at the energy minimum)

### CCO[C@@H]1CC[C@H]2CCN[C@@]2(Nc2cncnc2)NC1, C14H23N5O

Rotational constants (GHz): 0.507, 0.206, 0.161

43
CCO[C@@H]1CC[C@H]2CCN[C@@]2(Nc2cncnc2)NC1 C14H23N5O
C 2.419 2.996 1.555
H -5.236 0.991 -1.673
H -0.507 -3.113 1.573
C -3.740 -0.450 -2.211
H 1.845 1.737 -1.507
H 0.041 -0.758 2.198
H -2.514 -2.624 0.463
C 2.223 2.364 -0.713
C -1.816 -1.788 0.527
H -5.553 0.142 -3.193
H 1.080 0.959 2.045
H 2.955 -0.100 -0.474
C -5.170 0.030 -2.179
N 1.082 1.050 1.041
N 0.386 -0.096 -0.894
H 2.212 2.860 2.613
N 2.400 -0.777 0.035
H 0.569 -0.909 -1.467
H -3.664 -1.411 -2.734
H 1.893 -1.981 3.019
N 2.989 3.402 -1.059
H 3.281 -0.334 1.927
H 4.034 5.032 -0.362
H 1.875 -3.000 1.583
O -3.300 -0.608 -0.874
C 1.845 -1.968 1.932
C 2.994 -1.188 1.299
H -2.161 -1.154 1.349
C 3.419 4.190 -0.079
H -1.301 0.817 -1.703
C -1.941 -1.002 -0.764
H -1.205 0.850 0.047
C 1.084 -0.254 0.359
H 3.879 -1.795 1.129
H -5.797 -0.684 -1.647
H -3.110 0.268 -2.745
C -0.416 -2.316 0.832
N 3.167 4.041 1.223
H -1.689 -1.666 -1.605
C 1.897 2.097 0.620
H 0.024 -2.781 -0.056
C 0.560 -1.293 1.399
C -1.034 0.222 -0.828

### CCO[C@@H]1CC[C@H]2CCN[C@H]21, C9H17NO

Rotational constants (GHz): 2.161, 0.691, 0.608

28
CCO[C@@H]1CC[C@H]2CCN[C@H]21 C9H17NO
H 1.415 0.010 1.297
N -0.085 -1.996 0.659
H 0.162 1.131 -2.115
C -0.376 -0.629 0.217
H 2.351 0.928 -1.013
C 0.523 0.116 -1.950
H 0.324 4.090 1.437
H -1.862 -2.911 -0.113
C 0.836 0.293 0.411
C 0.021 2.001 1.817
O 0.431 1.651 0.511
H -0.776 1.333 2.162
H -1.261 -0.206 0.704
C 1.618 0.135 -0.882
H 0.866 1.884 2.506
H -0.747 3.745 2.801
H -0.396 -3.910 -0.168
H -1.326 3.531 1.143
H -0.361 -2.146 1.619
H -1.571 -0.401 -1.608
C -0.448 -2.252 -1.604
C -0.579 -0.747 -1.321
H 0.862 -0.284 -2.905
H 0.581 -2.493 -1.875
H -1.101 -2.585 -2.409
C -0.462 3.430 1.798
C -0.774 -2.894 -0.266
H 2.137 -0.824 -0.854